**Electron affinities of radicals (computed, gas phase, 298.15 K, ±0.02 eV)**

| radical | anion | electron affinity (eV) |
| --- | --- | --- |
| CC(CC[NH])CC(C)(C)C | CC(CC[NH-])CC(C)(C)C | 0.903 |
| CC(CC[NH])CC(=O)O | CC(CC[NH-])CC(=O)O | 1.119 |
| CC([CH]C(N)=O)CN(C)C | CC([CH-]C(N)=O)CN(C)C | 1.536 |
| CC([CH]C(N)=O)CC=O | CC([CH-]C(N)=O)CC=O | 1.849 |
| CC([CH]C(=O)O)CCN | CC([CH-]C(=O)O)CCN | 1.945 |
| CC([CH]C(N)=O)CC(N)=O | CC([CH-]C(N)=O)CC(N)=O | 1.954 |
| CC([CH]C(N)=O)C[N+](=O)[O-] | CC([CH-]C(N)=O)C[N+](=O)[O-] | 2.092 |
| CC([CH]C(N)=O)CS(C)(=O)=O | CC([CH-]C(N)=O)CS(C)(=O)=O | 2.176 |
| CC([CH]C=O)CC(F)(F)F | CC([CH-]C=O)CC(F)(F)F | 2.191 |
| CC([CH]S(C)(=O)=O)CC(F)(F)F | CC([CH-]S(C)(=O)=O)CC(F)(F)F | 2.323 |
| CC([CH]S(C)(=O)=O)CC(N)=O | CC([CH-]S(C)(=O)=O)CC(N)=O | 2.396 |
| CC([CH]C=O)CC(N)=O | CC([CH-]C=O)CC(N)=O | 2.484 |
| [CH2]S(=O)(=O)CC(C)CC(F)(F)F | [CH2-]S(=O)(=O)CC(C)CC(F)(F)F | 2.530 |
| [CH2]S(=O)(=O)CC(C)CC(N)=O | [CH2-]S(=O)(=O)CC(C)CC(N)=O | 2.694 |
| CC(CC([NH])=O)CN(C)C | CC(CC([NH-])=O)CN(C)C | 2.751 |
| CC(CC=O)CC([NH])=O | CC(CC=O)CC([NH-])=O | 3.154 |
| CC(CC([NH])=O)CS(C)(=O)=O | CC(CC([NH-])=O)CS(C)(=O)=O | 3.265 |
| CC(CC([NH])=O)C[N+](=O)[O-] | CC(CC([NH-])=O)C[N+](=O)[O-] | 3.291 |
| CC(CC([NH])=O)CC(N)=O | CC(CC([NH-])=O)CC(N)=O | 3.343 |
| CC(CCN)CC([O])=O | CC(CCN)CC(=O)[O-] | 3.623 |